## Geometry (calculated, isolated molecules, Å, at the energy minimum)

21
C6H12OS2
C -1.6149 -0.3478 -0.0413
H -2.2007 -0.9323 -0.7541
C 0.5567 -1.2912 -0.9261
C -0.6163 -2.4340 0.9353
C 1.2397 2.2311 0.4634
S 2.3405 1.0964 -0.4340
H -1.4282 0.6316 -0.4791
H 1.9129 2.8036 1.1068
S 1.1105 0.2084 -1.7869
H 0.0074 -1.8382 -1.6983
H -1.2174 -2.3139 1.8361
H 0.2495 -0.4865 1.0165
H -2.2218 -0.2082 0.8530
H -1.1743 -3.0688 0.2444
H 0.3028 -2.9535 1.2064
O -0.6461 3.2837 -0.5562
H 1.2220 3.7098 -1.1808
C -0.3243 -1.0790 0.2980
H 0.5076 1.7029 1.0678
H 1.4428 -1.8722 -0.6714
C 0.5514 3.1583 -0.4997

Structure: CC(C)CSSCC=O